Electron affinities of radicals (computed, isolated molecules, 298.15 K, from a machine-learned potential, ±0.5 kcal/mol):

radical: anion; electron affinity (kcal/mol)
C=C[CH]C(=O)OC(C)C: C=C[CH-]C(=O)OC(C)C; 39.8
CC(C)OC(=O)[CH]CO: CC(C)OC(=O)[CH-]CO; 45.5
CC(C)OC(=O)CC[O]: CC(C)OC(=O)CC[O-]; 49.0
CC(C)OC(=O)[CH]C=O: CC(C)OC(=O)[CH-]C=O; 65.7